## Conformers (computed, isolated molecules, atoms numbered as in the SMILES, hydrogens last, ±0.4 kJ/mol)

### Clc1ccc([C@H]2C[C@@H]2/C=C\C2CC2)cc1

conformer: shape | relative energy (kJ/mol)
1: C4-C5-C6-C7 42°; C7-C8-C9-C10 149°; C9-C10-C11-C12 144° | 0.00
2: C4-C5-C6-C7 -31°; C7-C8-C9-C10 161°; C9-C10-C11-C12 50° | 1.39
3: C4-C5-C6-C7 -25°; C7-C8-C9-C10 161°; C9-C10-C11-C12 48° | 1.58
4: C4-C5-C6-C7 -161°; C7-C8-C9-C10 47°; C9-C10-C11-C12 -138° | 6.85

### Clc1ccc(/C=C/C2CC2)cc1

1: C4-C5-C6-C7 -17°; C6-C7-C8-C9 -90° | 0.00
2: C4-C5-C6-C7 179°; C6-C7-C8-C9 -19° | 0.23
3: C4-C5-C6-C7 164°; C6-C7-C8-C9 85° | 0.79

### Clc1ccc(/C=C/[C@H]2C[C@H]2C2CCC2)cc1

1: C4-C5-C6-C7 -167°; C6-C7-C8-C9 148°; C9-C10-C11-C12 158° | 0.00
2: C4-C5-C6-C7 -168°; C6-C7-C8-C9 17°; C9-C10-C11-C12 161° | 2.43
3: C4-C5-C6-C7 9°; C6-C7-C8-C9 13°; C9-C10-C11-C12 -95° | 2.55
4: C4-C5-C6-C7 -170°; C6-C7-C8-C9 17°; C9-C10-C11-C12 -97° | 6.95
5: C4-C5-C6-C7 -163°; C6-C7-C8-C9 31°; C9-C10-C11-C12 10° | 13.87

### Clc1ccc(/C=C/[C@H]2C[C@@H]2C2CCC2)cc1

1: C4-C5-C6-C7 -169°; C6-C7-C8-C9 148°; C9-C10-C11-C12 -161° | 0.00
2: C4-C5-C6-C7 -159°; C6-C7-C8-C9 19°; C9-C10-C11-C12 -162° | 4.98
3: C4-C5-C6-C7 171°; C6-C7-C8-C9 10°; C9-C10-C11-C12 -50° | 10.85
4: C4-C5-C6-C7 -17°; C6-C7-C8-C9 -91°; C9-C10-C11-C12 -22° | 11.61

### Clc1ccc(/C=C\[C@H]2C[C@@H]2C2CCC2)cc1

1: C4-C5-C6-C7 39°; C6-C7-C8-C9 163°; C9-C10-C11-C12 94° | 0.00
2: C4-C5-C6-C7 -147°; C6-C7-C8-C9 167°; C9-C10-C11-C12 69° | 2.31
3: C4-C5-C6-C7 -33°; C6-C7-C8-C9 -119°; C9-C10-C11-C12 -173° | 6.74

### Clc1ccc(/C=C/[C@H]2C[C@H]2[C@@H]2CO2)cc1

1: C4-C5-C6-C7 170°; C6-C7-C8-C9 150°; C9-C10-C11-C12 112° | 0.00
2: C4-C5-C6-C7 -162°; C6-C7-C8-C9 24°; C9-C10-C11-C12 -126° | 2.86
3: C4-C5-C6-C7 10°; C6-C7-C8-C9 22°; C9-C10-C11-C12 -125° | 3.04
4: C4-C5-C6-C7 -167°; C6-C7-C8-C9 -115°; C9-C10-C11-C12 -126° | 4.61
5: C4-C5-C6-C7 -164°; C6-C7-C8-C9 28°; C9-C10-C11-C12 5° | 7.69